Enthalpies of homolysis, calculated (gas phase, 298.15 K, machine-learned potential, ±0.5 kcal/mol)

**CC1CCC(C(N)=O)C1**

bond: radicals formed, enthalpy of homolysis (kcal/mol)
C-C: CC1C[CH]CC1 + N[C]=O, 84.1
C-C: [CH3] (methyl radical) + NC(=O)C1C[CH]CC1, 87.3
C-H: CC1CC[C](C(N)=O)C1 + [H] (hydrogen atom), 89.4
C-H: C[C]1CCC(C(N)=O)C1 + [H] (hydrogen atom), 95.2
C-H: CC1[CH]CC(C(N)=O)C1 + [H] (hydrogen atom), 96.9
C-H: CC1C[CH]C(C(N)=O)C1 + [H] (hydrogen atom), 97.1
C-H: CC1[CH]C(C(N)=O)CC1 + [H] (hydrogen atom), 97.1
C-N: CC1CCC([C]=O)C1 + [NH2] (amino radical), 98.3
C-H: [CH2]C1CCC(C(N)=O)C1 + [H] (hydrogen atom), 101.9
N-H: CC1CCC(C([NH])=O)C1 + [H] (hydrogen atom), 111.8

**CC(C)CC(C)CN**

C-C: C[CH]CC(C)C + [CH2]N, 80.0
C-N: [CH2]C(C)CC(C)C + [NH2] (amino radical), 85.6
C-C: C[CH]C (isopropyl radical) + [CH2]C(C)CN, 86.9
C-C: [CH2]C(C)C + C[CH]CN, 87.6
C-C: [CH3] (methyl radical) + C[CH]CC(C)CN, 87.8
C-C: CC(C)C[CH]CN + [CH3] (methyl radical), 88.1
C-H: CC(C)CC(C)[CH]N + [H] (hydrogen atom), 92.4
C-H: C[C](C)CC(C)CN + [H] (hydrogen atom), 96.5
C-H: C[C](CN)CC(C)C + [H] (hydrogen atom), 96.6
C-H: CC(C)[CH]C(C)CN + [H] (hydrogen atom), 98.9
N-H: CC(C)CC(C)C[NH] + [H] (hydrogen atom), 99.1
C-H: [CH2]C(CN)CC(C)C + [H] (hydrogen atom), 101.4
C-H: [CH2]C(C)CC(C)CN + [H] (hydrogen atom), 101.9

**SN1C=CNC=C1**

N-S: [SH] (sulfanyl radical) + C1=CNC=C[N]1, 28.8
S-H: [S]N1C=CNC=C1 + [H] (hydrogen atom), 61.9
N-H: SN1C=C[N]C=C1 + [H] (hydrogen atom), 66.0
C-H: SN1C=[C]NC=C1 + [H] (hydrogen atom), 103.4
C-H: SN1[C]=CNC=C1 + [H] (hydrogen atom), 105.4